# Enthalpies of isomers of C10H20FN3S (calculated, isolated molecules, 298.15 K, from a machine-learned potential, ±0.011 eV)

isomer: ΔH relative to the lowest isomer listed (eV)
CN(C)[C@H]1CCS[C@@]2(N)[C@H](F)NCC[C@H]12: 0.000
CN(C)[C@H]1CCS[C@]2(N)[C@H](F)NCC[C@H]12: 0.078
CN(C)[C@H]1CCS[C@]2(N)[C@H]1CCN[C@H]2F: 0.209
CN(C)[C@H]1CCS[C@]2(N)[C@@H](F)NCC[C@@H]12: 0.328